# Calculated bond dissociation enthalpy by substituent (gas phase, 298.15 K, ±0.5 kcal/mol)

substituent	molecule	product	bond dissociation enthalpy (kcal/mol)
silyl	CC(=O)Oc1nccc([SiH3])n1	CC(=O)Oc1nc[c]c([SiH3])n1 + [H]	114.7
bromo	CC(=O)Oc1nccc(Br)n1	CC(=O)Oc1nc[c]c(Br)n1 + [H]	116.7
chloro	CC(=O)Oc1nccc(Cl)n1	CC(=O)Oc1nc[c]c(Cl)n1 + [H]	116.9
methoxycarbonyl	COC(=O)c1ccnc(OC(C)=O)n1	COC(=O)c1[c]cnc(OC(C)=O)n1 + [H]	117.3
carboxy	CC(=O)Oc1nccc(C(=O)O)n1	CC(=O)Oc1nc[c]c(C(=O)O)n1 + [H]	118.1